**Calculated enthalpies of isomers of C11H17BF2N2O6SSi (gas phase, 298.15 K, ±1.4 kJ/mol)**

isomer: enthalpy above the lowest of these (kJ/mol)
- CC(=O)OB(O)[C@H](O)Oc1snnc1C[Si](C)(C)[C@H](C=O)C(F)F: 3
- CC(=O)OB(O)[C@H](O)Oc1snnc1C[Si](C)(C)[C@@H](C=O)C(F)F: 0